Torsional profiles of C[C@@H](Cl)CO (computed, gas phase, the rest relaxed at each angle, atoms numbered as in the SMILES, hydrogens last, ±0.004 eV)

C1-C2-C4-O5 angle (degrees): energy (eV)
- 0: 0.322
- 15: 0.278
- 30: 0.191
- 45: 0.110
- 60: 0.074
- 75: 0.096
- 90: 0.162
- 105: 0.226
- 120: 0.237
- 135: 0.181
- 150: 0.093
- 165: 0.021
- 180: 0.000
- 195: 0.047
- 210: 0.148
- 225: 0.262
- 240: 0.320
- 255: 0.261
- 270: 0.258
- 285: 0.182
- 300: 0.145
- 315: 0.161
- 330: 0.221
- 345: 0.293